Computed conformers (isolated molecules, atoms numbered as in the SMILES, hydrogens last, machine-learned potential, ±0.4 kJ/mol):

**O=C(Cc1ccccc1)C(=O)C(F)(F)F**

conformer	shape	ΔE (kJ/mol)
1	O1-C2-C3-C4 -105°; C2-C3-C4-C5 -106°; O1-C2-C10-O11 -161°; C2-C10-C12-F13 171°	0.00
2	O1-C2-C3-C4 -104°; C2-C3-C4-C5 74°; O1-C2-C10-O11 -162°; C2-C10-C12-F13 -67°	0.01

**O=C(Cc1ccccc1)C(=O)C1CCC1**

conformer	shape	ΔE (kJ/mol)
1	O1-C2-C3-C4 109°; C2-C3-C4-C5 -79°; O1-C2-C10-O11 146°; C2-C10-C12-C13 -72°	0.00
2	O1-C2-C3-C4 108°; C2-C3-C4-C5 96°; O1-C2-C10-O11 147°; C2-C10-C12-C13 -176°	0.11
3	O1-C2-C3-C4 -99°; C2-C3-C4-C5 -98°; O1-C2-C10-O11 -168°; C2-C10-C12-C13 178°	3.05
4	O1-C2-C3-C4 -5°; C2-C3-C4-C5 -91°; O1-C2-C10-O11 -179°; C2-C10-C12-C13 73°	8.09

**O=C(Cc1ccccc1)C(=O)c1ccccc1**

conformer	shape	ΔE (kJ/mol)
1	O1-C2-C3-C4 -113°; C2-C3-C4-C5 -96°; O1-C2-C10-O11 -133°; C2-C10-C12-C13 12°	0.00
2	O1-C2-C3-C4 -111°; C2-C3-C4-C5 80°; O1-C2-C10-O11 -130°; C2-C10-C12-C13 -171°	0.01
3	O1-C2-C3-C4 -114°; C2-C3-C4-C5 80°; O1-C2-C10-O11 -132°; C2-C10-C12-C13 -173°	0.04
4	O1-C2-C3-C4 114°; C2-C3-C4-C5 98°; O1-C2-C10-O11 133°; C2-C10-C12-C13 171°	0.08

**O=C(Cl)C(=O)C(F)F**

conformer	shape	ΔE (kJ/mol)
1	O1-C2-C4-O5 -159°; C2-C4-C6-F7 -177°	0.00
2	O1-C2-C4-O5 -52°; C2-C4-C6-F7 -42°	7.20

**O=C(Cl)C(=O)CCl**

conformer	shape	ΔE (kJ/mol)
1	O1-C2-C4-O5 153°; C2-C4-C6-Cl7 -68°	0.00
2	O1-C2-C4-O5 -180°; C2-C4-C6-Cl7 180°	0.22
3	O1-C2-C4-O5 -53°; C2-C4-C6-Cl7 -45°	5.47

**O=C(Cl)C(=O)Cc1ccccc1**

conformer	shape	ΔE (kJ/mol)
1	O1-C2-C4-O5 164°; C2-C4-C6-C7 -75°; C4-C6-C7-C8 -76°	0.00
2	O1-C2-C4-O5 164°; C2-C4-C6-C7 -73°; C4-C6-C7-C8 -66°	0.16
3	O1-C2-C4-O5 180°; C2-C4-C6-C7 -177°; C4-C6-C7-C8 91°	4.84
4	O1-C2-C4-O5 -51°; C2-C4-C6-C7 -49°; C4-C6-C7-C8 118°	7.67